## Computed vibrations (gas phase, harmonic)

### CS[C@H]1C=CCC[C@H]1c1ccc([N+](=O)[O-])cc1, C13H15NO2S

Harmonic vibrations (cm^-1): 37, 43, 68, 72, 113, 117, 139, 162, 186, 210, 238, 249, 284, 300, 375, 419, 433, 451, 472, 523, 532, 584, 637, 642, 682, 710, 735, 743, 763, 774, 841, 850, 865, 876, 884, 926, 969, 976, 984, 985, 995, 995, 1006, 1035, 1053, 1077, 1102, 1125, 1134, 1166, 1201, 1206, 1214, 1246, 1266, 1306, 1320, 1331, 1336, 1353, 1356, 1378, 1386, 1401, 1423, 1450, 1474, 1484, 1488, 1501, 1535, 1583, 1647, 1653, 1698, 3001, 3016, 3037, 3040, 3046, 3070, 3090, 3136, 3147, 3162, 3176, 3184, 3212, 3233, 3234
Zero-point energy: 679 kJ/mol
Entropy at 298.15 K (vibrations below 60 cm^-1 counted as 60): 528.7 J/(mol K)
Rotational constants (GHz): 0.970, 0.226, 0.209

### CCO[C@H]1CCCc2c[nH]c(C#Cc3ncc(O)cc3O)c21, C17H18N2O3

Harmonic vibrations (cm^-1): 25, 37, 50, 66, 86, 100, 111, 117, 153, 184, 230, 234, 241, 252, 274, 293, 319, 332, 345, 351, 392, 404, 425, 449, 470, 486, 494, 512, 526, 542, 566, 606, 630, 635, 640, 674, 692, 719, 735, 755, 763, 792, 814, 828, 847, 873, 877, 888, 896, 936, 980, 1014, 1017, 1055, 1076, 1100, 1111, 1120, 1149, 1159, 1166, 1183, 1188, 1195, 1223, 1231, 1242, 1255, 1286, 1302, 1310, 1323, 1340, 1357, 1367, 1370, 1376, 1389, 1396, 1403, 1434, 1444, 1473, 1477, 1492, 1494, 1499, 1504, 1508, 1521, 1531, 1556, 1617, 1625, 1659, 2272, 3006, 3019, 3029, 3045, 3045, 3050, 3060, 3082, 3087, 3095, 3125, 3133, 3147, 3218, 3262, 3581, 3680, 3837
Zero-point energy: 855 kJ/mol
Entropy at 298.15 K (vibrations below 60 cm^-1 counted as 60): 598.9 J/(mol K)
Rotational constants (GHz): 0.652, 0.147, 0.130

### C[Si](C)(C)c1cccc(CC(F)(F)F)c1, C11H15F3Si

Harmonic vibrations (cm^-1): 14, 22, 52, 75, 91, 109, 155, 171, 182, 184, 190, 198, 231, 248, 253, 309, 332, 375, 397, 435, 508, 536, 541, 608, 630, 675, 676, 699, 703, 706, 725, 768, 770, 804, 854, 861, 863, 867, 904, 919, 939, 942, 1000, 1016, 1101, 1116, 1147, 1178, 1198, 1245, 1283, 1288, 1289, 1296, 1298, 1321, 1353, 1393, 1445, 1457, 1459, 1461, 1470, 1471, 1478, 1480, 1518, 1624, 1644, 3026, 3027, 3028, 3076, 3108, 3110, 3111, 3112, 3114, 3114, 3131, 3143, 3172, 3179, 3200
Zero-point energy: 617 kJ/mol
Entropy at 298.15 K (vibrations below 60 cm^-1 counted as 60): 549.9 J/(mol K)
Rotational constants (GHz): 0.953, 0.272, 0.240

### C1CS[C@H]2O[C@H]3OCC[C@H]3[C@H]2C1, C9H14O2S

Harmonic vibrations (cm^-1): 66, 114, 133, 175, 225, 282, 324, 346, 366, 434, 476, 524, 605, 647, 651, 698, 787, 790, 827, 840, 869, 896, 915, 936, 970, 985, 1014, 1024, 1035, 1061, 1082, 1112, 1126, 1141, 1148, 1201, 1214, 1225, 1236, 1260, 1289, 1296, 1316, 1319, 1323, 1351, 1360, 1371, 1378, 1383, 1394, 1408, 1414, 1471, 1489, 1492, 1502, 1530, 3001, 3009, 3025, 3027, 3039, 3059, 3067, 3069, 3078, 3086, 3099, 3109, 3122, 3164
Zero-point energy: 591 kJ/mol
Entropy at 298.15 K (vibrations below 60 cm^-1 counted as 60): 411.0 J/(mol K)
Rotational constants (GHz): 1.374, 0.751, 0.687

### CP(C)C/C(=N/O)c1ccc(F)cc1, C10H13FNOP

Harmonic vibrations (cm^-1): 32, 34, 64, 87, 113, 172, 188, 200, 210, 226, 237, 275, 307, 316, 386, 413, 419, 425, 459, 514, 600, 634, 667, 685, 707, 719, 733, 757, 802, 834, 836, 842, 860, 896, 935, 967, 971, 988, 992, 1036, 1088, 1119, 1168, 1184, 1227, 1270, 1300, 1317, 1326, 1332, 1336, 1386, 1439, 1455, 1463, 1467, 1475, 1479, 1552, 1636, 1656, 1680, 3024, 3028, 3040, 3102, 3113, 3116, 3127, 3136, 3190, 3212, 3216, 3229, 3840
Zero-point energy: 558 kJ/mol
Entropy at 298.15 K (vibrations below 60 cm^-1 counted as 60): 508.2 J/(mol K)
Rotational constants (GHz): 1.067, 0.325, 0.268

### FCN=C=S, C2H2FNS

Harmonic vibrations (cm^-1): 57, 89, 437, 452, 601, 734, 1072, 1111, 1178, 1294, 1434, 1528, 2074, 3083, 3139
Zero-point energy: 109 kJ/mol
Entropy at 298.15 K (vibrations below 60 cm^-1 counted as 60): 320.2 J/(mol K)
Rotational constants (GHz): 14.516, 1.886, 1.687